Relaxed molecules, calculated positions (Å). Atoms in the order of the SMILES, hydrogens last

atom x y z
C1 1.669 -0.354 2.795
Si2 -0.194 -0.232 2.745
C3 -0.720 1.515 3.153
C4 -0.941 -1.413 3.986
C5 -0.784 -0.675 1.040
C6 -2.099 -0.175 0.493
C7 -0.817 0.378 -0.063
C8 -0.393 -0.003 -1.415
C9 0.297 0.800 -2.236
C10 0.757 0.429 -3.558
C11 0.791 -0.730 -4.276
C12 1.394 -0.413 -5.530
C13 1.687 0.910 -5.484
O14 1.308 1.440 -4.294
H15 2.123 0.315 2.064
H16 2.056 -0.087 3.780
H17 2.003 -1.368 2.569
H18 -0.276 2.245 2.475
H19 -1.803 1.636 3.118
H20 -0.397 1.771 4.164
H21 -0.661 -2.443 3.766
H22 -2.031 -1.354 3.974
H23 -0.603 -1.185 4.998
H24 -0.504 -1.661 0.681
H25 -2.698 0.482 1.109
H26 -2.666 -0.837 -0.145
H27 -0.564 1.390 0.227
H28 -0.660 -1.004 -1.740
H29 0.553 1.805 -1.922
H30 0.440 -1.692 -3.947
H31 1.592 -1.080 -6.351
H32 2.145 1.590 -6.178

Bonds of each atom but hydrogen, with their lengths:
C1: Si2 1.868, H15 1.090, H16 1.091, H17 1.091
Si2: C1 1.868, C3 1.870, C4 1.869, C5 1.858
C3: Si2 1.870, H18 1.091, H19 1.090, H20 1.092
C4: Si2 1.869, H21 1.090, H22 1.092, H23 1.091
C5: Si2 1.858, C6 1.509, C7 1.525, H24 1.086
C6: C5 1.509, C7 1.503, H25 1.082, H26 1.080
C7: C5 1.525, C6 1.503, C8 1.467, H27 1.083
C8: C7 1.467, C9 1.340, H28 1.086
C9: C8 1.340, C10 1.448, H29 1.084
C10: C9 1.448, C11 1.364, O14 1.367
C11: C10 1.364, C12 1.427, H30 1.076
C12: C11 1.427, C13 1.356, H31 1.076
C13: C12 1.356, O14 1.357, H32 1.074
O14: C10 1.367, C13 1.357

Double bond: C8=C9
Aromatic bonds: C10:C11, C10:O14, C11:C12, C12:C13, C13:O14

SMILES: C[Si](C)(C)[C@H]1C[C@@H]1/C=C/c1ccco1

---

atom x y z
C1 1.266 0.725 2.997
N2 1.839 0.703 1.668
C3 1.061 0.186 0.644
C4 -0.142 -0.398 0.770
C5 -0.863 -1.025 -0.340
C6 -2.256 -1.128 -0.291
C7 -2.984 -1.682 -1.334
C8 -2.337 -2.161 -2.474
N9 -3.060 -2.777 -3.503
C10 -0.945 -2.084 -2.527
C11 -0.225 -1.533 -1.477
C12 2.696 1.801 1.326
C13 1.990 3.140 1.198
O14 0.820 3.338 1.374
O15 2.866 4.111 0.862
H16 0.998 -0.289 3.287
H17 0.378 1.361 3.058
H18 2.014 1.097 3.695
H19 1.532 0.255 -0.332
H20 -0.645 -0.389 1.728
H21 -2.782 -0.752 0.576
H22 -4.062 -1.747 -1.265
H23 -4.014 -2.464 -3.570
H24 -2.607 -2.729 -4.400
H25 -0.423 -2.479 -3.389
H26 0.855 -1.520 -1.536
H27 3.480 1.915 2.077
H28 3.196 1.600 0.378
H29 2.357 4.928 0.803

Bonds of each atom but hydrogen, with their lengths:
C1: N2 1.447, H16 1.088, H17 1.094, H18 1.089
N2: C1 1.447, C3 1.386, C12 1.434
C3: N2 1.386, C4 1.343, H19 1.086
C4: C3 1.343, C5 1.465, H20 1.082
C5: C4 1.465, C6 1.398, C11 1.399
C6: C5 1.398, C7 1.387, H21 1.082
C7: C6 1.387, C8 1.396, H22 1.082
C8: C7 1.396, N9 1.400, C10 1.395
N9: C8 1.400, H23 1.006, H24 1.006
C10: C8 1.395, C11 1.387, H25 1.082
C11: C5 1.399, C10 1.387, H26 1.082
C12: N2 1.434, C13 1.519, H27 1.092, H28 1.090
C13: C12 1.519, O14 1.200, O15 1.350
O14: C13 1.200
O15: C13 1.350, H29 0.964

Double bonds: C3=C4, C13=O14
Aromatic bonds: C5:C6, C5:C11, C6:C7, C7:C8, C8:C10, C10:C11

SMILES: CN(/C=C/c1ccc(N)cc1)CC(=O)O

---

atom x y z
C1 0.424 -3.336 -0.382
C2 -0.300 -2.362 -0.930
C3 -0.862 -1.204 -0.154
C4 -0.201 0.069 -0.605
C5 1.084 0.496 0.030
S6 0.852 1.324 1.597
C7 0.018 2.816 1.160
O8 -0.040 0.531 2.394
O9 2.152 1.660 2.095
N10 -0.613 0.831 -1.547
O11 -1.803 0.355 -2.114
H12 0.630 -3.353 0.680
H13 0.816 -4.146 -0.981
H14 -0.497 -2.364 -1.996
H15 -1.934 -1.122 -0.317
H16 -0.676 -1.334 0.911
H17 1.708 -0.363 0.279
H18 1.641 1.177 -0.609
H19 -0.910 2.574 0.651
H20 -0.180 3.322 2.102
H21 0.669 3.417 0.533
H22 -1.979 1.009 -2.793

Bonds of each atom but hydrogen, with their lengths:
C1: C2 1.332, H12 1.082, H13 1.081
C2: C1 1.332, C3 1.503, H14 1.084
C3: C2 1.503, C4 1.504, H15 1.087, H16 1.089
C4: C3 1.504, C5 1.496, N10 1.280
C5: C4 1.496, S6 1.787, H17 1.091, H18 1.087
S6: C5 1.787, C7 1.764, O8 1.435, O9 1.432
C7: S6 1.764, H19 1.086, H20 1.087, H21 1.085
O8: S6 1.435
O9: S6 1.432
N10: C4 1.280, O11 1.401
O11: N10 1.401, H22 0.959

Double bonds: C1=C2, C4=N10, S6=O8, S6=O9

SMILES: C=CC/C(CS(C)(=O)=O)=N\O

---

atom x y z
C1 2.403 0.103 -1.129
C2 1.146 0.249 -1.549
C3 -0.040 0.209 -0.641
O4 -0.975 -0.788 -1.048
C5 -0.538 -2.108 -0.738
C6 -0.685 -2.396 0.724
C7 0.320 -2.587 1.566
F8 1.603 -2.555 1.164
P9 -0.986 1.812 -0.672
C10 0.270 2.858 0.167
C11 -2.084 1.466 0.759
H12 3.238 0.157 -1.814
H13 2.624 -0.078 -0.085
H14 0.932 0.409 -2.601
H15 0.291 0.020 0.389
H16 -1.181 -2.767 -1.318
H17 0.494 -2.255 -1.060
H18 -1.681 -2.423 1.143
H19 0.229 -2.782 2.624
H20 1.100 3.056 -0.510
H21 -0.186 3.813 0.430
H22 0.657 2.390 1.075
H23 -2.792 0.688 0.482
H24 -1.517 1.141 1.632
H25 -2.643 2.366 1.012

Bonds of each atom but hydrogen, with their lengths:
C1: C2 1.333, H12 1.081, H13 1.082
C2: C1 1.333, C3 1.494, H14 1.085
C3: C2 1.494, O4 1.426, P9 1.862, H15 1.098
O4: C3 1.426, C5 1.425
C5: O4 1.425, C6 1.497, H16 1.088, H17 1.091
C6: C5 1.497, C7 1.325, H18 1.081
C7: C6 1.325, F8 1.345, H19 1.080
F8: C7 1.345
P9: C3 1.862, C10 1.837, C11 1.837
C10: P9 1.837, H20 1.089, H21 1.090, H22 1.092
C11: P9 1.837, H23 1.088, H24 1.091, H25 1.089

Double bonds: C1=C2, C6=C7

SMILES: C=C[C@H](OC/C=C\F)P(C)C